Conformers of CC(=O)O[C@@H]1C[C@@H](O)OC1=O, computed (isolated molecules, atoms numbered as in the SMILES, hydrogens last, ±0.1 kcal/mol):

conformer: shape | ΔE (kcal/mol)
- 1: C1-C2-O4-C5 176°; C2-O4-C5-C6 68°; C6-C7-O8-H19 175° | 0.00
- 2: C1-C2-O4-C5 -178°; C2-O4-C5-C6 -83°; C6-C7-O8-H19 176° | 0.08
- 3: C1-C2-O4-C5 -174°; C2-O4-C5-C6 -149°; C6-C7-O8-H19 175° | 0.09
- 4: C1-C2-O4-C5 178°; C2-O4-C5-C6 65°; C6-C7-O8-H19 -175° | 0.69
- 5: C1-C2-O4-C5 -179°; C2-O4-C5-C6 -84°; C6-C7-O8-H19 -176° | 1.80